# Bond lengths and angles (calculated, gas phase, atoms numbered as in the SMILES, hydrogens last)

## C[C@H]1CCC[C@H]2C[C@H](Oc3nnns3)[C@H]21

bond	length (Å)
C1-C2	1.523
C2-C3	1.527
C3-C4	1.525
C4-C5	1.524
C5-C6	1.528
C6-C7	1.549
C7-C8	1.533
C8-O9	1.444
O9-C10	1.317
C10:N11	1.309
N11:N12	1.356
N12:N13	1.273
N13:S14	1.696
C8-C15	1.527
C15-C2	1.520
C15-C6	1.556
S14:C10	1.709

angle	value (degrees)
C1-C2-C3	111.9
C1-C2-C15	111.2
C3-C2-C15	111.6
C2-C3-C4	111.6
C3-C4-C5	110.0
C4-C5-C6	112.0
C5-C6-C7	112.9
C5-C6-C15	112.7
C7-C6-C15	87.7
C6-C7-C8	86.9
C7-C8-O9	117.9
C7-C8-C15	89.4
O9-C8-C15	113.2
C8-O9-C10	115.1

## C[C@H]1CCC[C@H]2C[C@H](Oc3nnns3)[C@@H]21

bond	length (Å)
C1-C2	1.521
C2-C3	1.544
C3-C4	1.537
C4-C5	1.539
C5-C6	1.507
C6-C7	1.546
C7-C8	1.544
C8-O9	1.452
O9-C10	1.316
C10:N11	1.309
N11:N12	1.356
N12:N13	1.273
N13:S14	1.695
C8-C15	1.544
C15-C2	1.511
C15-C6	1.530
S14:C10	1.711

angle	value (degrees)
C1-C2-C3	110.5
C1-C2-C15	114.3
C3-C2-C15	104.2
C2-C3-C4	115.9
C3-C4-C5	113.8
C4-C5-C6	105.0
C5-C6-C7	131.0
C5-C6-C15	112.3
C7-C6-C15	87.5
C6-C7-C8	86.9
C7-C8-O9	106.5
C7-C8-C15	87.1
O9-C8-C15	112.2
C8-O9-C10	116.2

## C[C@H]1CCC[C@H]2C[C@@H](Oc3nnns3)[C@H]21

bond	length (Å)
C1-C2	1.523
C2-C3	1.528
C3-C4	1.525
C4-C5	1.525
C5-C6	1.527
C6-C7	1.549
C7-C8	1.539
C8-O9	1.452
O9-C10	1.317
C10:N11	1.309
N11:N12	1.356
N12:N13	1.273
N13:S14	1.696
C8-C15	1.540
C15-C2	1.524
C15-C6	1.553
S14:C10	1.710

angle	value (degrees)
C1-C2-C3	112.4
C1-C2-C15	111.7
C3-C2-C15	112.6
C2-C3-C4	111.5
C3-C4-C5	110.1
C4-C5-C6	111.5
C5-C6-C7	113.9
C5-C6-C15	113.1
C7-C6-C15	87.8
C6-C7-C8	89.1
C7-C8-O9	112.1
C7-C8-C15	88.6
O9-C8-C15	110.5
C8-O9-C10	114.9

## C[C@H]1CCC[C@H]2C[C@H]2C1

bond	length (Å)
C1-C2	1.525
C2-C3	1.531
C3-C4	1.528
C4-C5	1.529
C5-C6	1.508
C6-C7	1.505
C7-C8	1.506
C8-C9	1.507
C9-C2	1.533
C8-C6	1.501

angle	value (degrees)
C1-C2-C3	109.2
C1-C2-C9	110.1
C3-C2-C9	112.7
C2-C3-C4	117.8
C3-C4-C5	114.4
C4-C5-C6	112.3
C5-C6-C7	121.4
C5-C6-C8	119.5
C7-C6-C8	60.1
C6-C7-C8	59.8
C7-C8-C9	121.4
C7-C8-C6	60.1
C9-C8-C6	120.0
C8-C9-C2	113.2